# Calculated isomers of C15H17F2NO2 (gas phase, 298.15 K, ±0.3 kcal/mol)

isomer: enthalpy above the lowest of these (kcal/mol)
O=C(Nc1cccc(C(F)F)c1)[C@@]12CCC[C@@H]1OCC2: 0.0
O=C(Nc1cccc(C(F)F)c1)[C@@]12CCC[C@H]1OCC2: 11.1